**Bond strengths of CC(C)(C)C1CCC(=O)C(S(C)(=O)=O)C1, computed (isolated molecules, 298.15 K, ±0.6 kcal/mol)**

{"bond": "C-S", "radicals_formed": "CC(C)(C)C1C[CH]C(=O)CC1 + C[S](=O)=O", "bond_dissociation_enthalpy_kcal_per_mol": 62.9}
{"bond": "C-S", "radicals_formed": "CC(C)(C)C1CCC(=O)C([S](=O)=O)C1 + methyl radical ([CH3])", "bond_dissociation_enthalpy_kcal_per_mol": 73.3}
{"bond": "C-C", "radicals_formed": "tert-butyl radical (C[C](C)C) + CS(=O)(=O)C1C[CH]CCC1=O", "bond_dissociation_enthalpy_kcal_per_mol": 84.3}
{"bond": "C-C", "radicals_formed": "methyl radical ([CH3]) + C[C](C)C1CCC(=O)C(S(C)(=O)=O)C1", "bond_dissociation_enthalpy_kcal_per_mol": 85.8}
{"bond": "C-H", "radicals_formed": "CC(C)(C)C1C[CH]C(=O)C(S(C)(=O)=O)C1 + hydrogen atom ([H])", "bond_dissociation_enthalpy_kcal_per_mol": 90.1}
{"bond": "C-H", "radicals_formed": "CC(C)(C)C1CCC(=O)[C](S(C)(=O)=O)C1 + hydrogen atom ([H])", "bond_dissociation_enthalpy_kcal_per_mol": 93.6}
{"bond": "C-H", "radicals_formed": "CC(C)(C)C1[CH]C(S(C)(=O)=O)C(=O)CC1 + hydrogen atom ([H])", "bond_dissociation_enthalpy_kcal_per_mol": 96.6}
{"bond": "C-H", "radicals_formed": "CC(C)(C)[C]1CCC(=O)C(S(C)(=O)=O)C1 + hydrogen atom ([H])", "bond_dissociation_enthalpy_kcal_per_mol": 96.6}
{"bond": "C-H", "radicals_formed": "CC(C)(C)C1[CH]CC(=O)C(S(C)(=O)=O)C1 + hydrogen atom ([H])", "bond_dissociation_enthalpy_kcal_per_mol": 98.3}
{"bond": "C-H", "radicals_formed": "[CH2]C(C)(C)C1CCC(=O)C(S(C)(=O)=O)C1 + hydrogen atom ([H])", "bond_dissociation_enthalpy_kcal_per_mol": 101.5}
{"bond": "C-H", "radicals_formed": "[CH2]S(=O)(=O)C1CC(C(C)(C)C)CCC1=O + hydrogen atom ([H])", "bond_dissociation_enthalpy_kcal_per_mol": 104.6}